Computed positions (Å), displacements from the relaxed shape (Å), forces (kJ/mol/Å, ±0.9) and work on the way back, half of force times distance (kJ/mol), distorted molecules. Atoms in the order of the SMILES, hydrogens last

# SC[C@@H](Br)c1ccncc1

18
positions, displacements, forces, work
S 2.189 -1.925 0.472 -0.020 -0.073 0.114 146.3 46.6 -99.4 8.8
C 2.080 -0.806 -1.034 0.138 -0.121 -0.030 -705.2 -60.3 300.9 49.5
C 1.277 0.411 -0.518 -0.031 -0.197 0.007 399.3 467.7 308.3 51.2
Br 1.263 2.000 -1.934 -0.009 0.142 0.109 -27.8 -131.1 41.4 6.9
C -0.001 0.459 0.230 0.078 0.012 0.214 23.1 -510.7 -1286.3 139.8
C -0.408 0.968 1.268 -0.022 0.105 -0.037 73.0 338.9 825.7 -1.7
C -1.797 0.694 1.572 -0.121 0.027 -0.216 1596.3 1321.2 1813.6 274.6
N -2.530 0.135 1.035 0.121 0.043 -0.052 -1626.6 -1094.1 -971.1 96.7
C -2.303 -0.313 -0.189 0.043 -0.005 -0.036 1335.5 679.2 348.1 -20.7
C -1.137 -0.121 -0.849 -0.044 0.032 -0.120 169.1 -111.1 212.5 18.2
H 0.908 -2.124 0.634 -0.008 -0.059 0.008 -88.3 0.3 -12.3 -0.3
H 2.928 -0.438 -1.368 -0.004 0.044 0.042 405.3 92.3 -160.9 2.2
H 1.336 -1.174 -1.739 -0.010 -0.027 0.048 97.6 -86.8 -55.8 0.7
H 1.994 1.104 0.190 0.048 0.016 -0.021 -109.2 -200.8 -138.8 2.8
H 0.473 1.340 2.065 0.108 0.011 0.137 -283.7 -63.4 -184.4 28.3
H -1.971 0.982 3.014 -0.036 -0.007 0.224 12.3 -39.2 -349.9 39.3
H -2.957 -0.687 -0.544 0.191 0.084 0.169 -1409.4 -828.6 -796.9 236.7
H -0.945 -0.735 -1.842 -0.024 -0.257 -0.097 -7.4 180.1 205.6 33.0

Sum of the work: 966.0 kJ/mol. Energy above the relaxed shape: 918.4 kJ/mol

# CN(/C=C/Br)CC(N)=O

18
positions, displacements, forces, work
C -0.047 0.834 -2.010 0.027 0.003 -0.002 -43.5 -36.7 60.5 0.7
N 0.027 0.373 -0.599 -0.006 -0.036 0.019 44.6 125.6 -136.0 3.7
C -0.783 1.091 0.263 -0.002 -0.030 0.002 102.5 296.1 -254.5 4.8
C -1.390 0.616 1.286 -0.007 -0.006 -0.059 -200.4 -168.6 392.9 10.4
Br -2.384 1.762 2.505 -0.046 0.008 -0.004 47.5 -43.3 -64.7 1.1
C 0.038 -1.036 -0.443 -0.001 -0.007 -0.006 14.7 -122.6 -26.3 -0.5
C 0.837 -1.495 0.767 0.014 -0.002 -0.018 -136.6 -160.2 94.0 1.6
N 1.852 -0.703 1.111 -0.002 -0.012 -0.027 100.3 -109.1 143.1 1.4
O 0.531 -2.537 1.376 -0.026 0.007 0.041 61.2 140.2 -99.0 2.3
H -0.985 0.503 -2.468 0.018 0.014 0.007 3.8 -5.7 -6.0 0.0
H -0.044 1.922 -2.057 -0.001 0.005 0.000 23.1 -6.5 12.3 0.0
H 0.782 0.413 -2.568 0.013 -0.023 0.002 9.3 9.5 1.3 0.0
H -0.876 2.209 0.042 -0.004 0.034 0.011 22.1 -167.1 17.1 2.8
H -1.362 -0.416 1.687 -0.008 -0.009 0.021 -1.9 80.9 -52.5 0.9
H -0.971 -1.469 -0.358 -0.003 -0.021 -0.004 19.4 1.7 0.2 0.0
H 0.538 -1.514 -1.312 0.018 -0.033 -0.007 -33.2 37.3 34.4 1.0
H 2.330 -0.922 1.980 -0.005 -0.021 -0.013 -25.0 -0.7 -42.9 -0.3
H 1.914 0.218 0.797 0.026 -0.021 0.037 -7.9 129.4 -73.8 2.8

Sum of the work: 32.9 kJ/mol. Energy above the relaxed shape: 33.0 kJ/mol